Calculated positions (Å) and forces (eV/Å, ±0.009), one bond to hydrogen stretched or pressed. Atoms in the order of the SMILES, hydrogens last

molecule	bond	relaxed length (Å)	length (Å)	force on H, away from its neighbour (eV/Å)	energy above the relaxed shape (eV)
CC/C(C)=C/c1ccc(OC)cc1	C4–H20	1.087	1.196	-2.677	0.162
C/C(=C/[C@H]1CO1)C1CC1	C8–H19	1.080	1.403	-4.704	1.031
CC(=O)CNC(=S)N[S@](C)=O	C1–H12	1.085	1.302	-4.109	0.544
[SiH3]C=C=CCc1ccccc1	C11–H23	1.083	1.409	-4.718	1.036
C=C(CO/C=C\Br)N(C)C	C10–H21	1.087	1.000	3.798	0.153
O=C(O)[C@H]1CC[C@@H](Cl)C1	O3–H10	0.966	0.888	5.090	0.180
CC#C[C@H]1C[C@H]1/C=C/NC(C)=O	C1–H15	1.088	1.197	-2.624	0.157

## CC/C(C)=C/c1ccc(OC)cc1

atom	x (Å)	y (Å)	z (Å)	Fx (eV/Å)	Fy (eV/Å)	Fz (eV/Å)
C1	1.630	-3.652	1.996	-0.033	-0.005	-0.030
C2	1.890	-3.060	0.612	0.041	0.009	0.014
C3	1.327	-1.674	0.459	-0.025	0.099	-0.051
C4	1.903	-0.636	1.379	-0.280	2.195	-0.859
C5	0.390	-1.424	-0.471	-0.026	0.016	-0.016
C6	-0.285	-0.149	-0.755	-0.003	-0.019	0.017
C7	-0.692	0.740	0.238	0.004	-0.010	0.003
C8	-1.337	1.939	-0.068	0.002	-0.014	-0.026
C9	-1.591	2.261	-1.397	0.004	-0.015	-0.035
O10	-2.211	3.400	-1.810	0.009	-0.007	0.013
C11	-2.608	4.310	-0.803	-0.026	-0.035	0.005
C12	-1.212	1.374	-2.407	-0.006	0.005	0.024
C13	-0.580	0.189	-2.085	-0.002	0.031	0.003
H14	2.038	-4.658	2.071	0.007	-0.019	0.000
H15	0.559	-3.702	2.196	0.008	0.000	0.002
H16	2.090	-3.049	2.777	0.009	0.017	0.027
H17	2.970	-3.023	0.441	-0.005	-0.004	0.002
H18	1.466	-3.712	-0.153	-0.009	0.013	0.004
H19	2.969	-0.821	1.522	0.004	0.071	-0.033
H20	1.763	0.470	0.946	0.331	-2.470	0.979
H21	1.440	-0.671	2.367	-0.009	0.101	-0.048
H22	0.108	-2.246	-1.123	0.003	-0.001	0.009
H23	-0.529	0.492	1.277	-0.010	-0.002	-0.013
H24	-1.638	2.593	0.733	-0.010	0.020	0.022
H25	-3.323	3.852	-0.117	0.009	0.012	-0.010
H26	-3.080	5.139	-1.318	-0.007	0.020	-0.012
H27	-1.748	4.674	-0.239	0.019	0.006	0.015
H28	-1.428	1.636	-3.433	-0.002	-0.002	0.001
H29	-0.294	-0.491	-2.877	0.004	-0.013	-0.008

## C/C(=C/[C@H]1CO1)C1CC1

atom	x (Å)	y (Å)	z (Å)	Fx (eV/Å)	Fy (eV/Å)	Fz (eV/Å)
C1	-2.199	0.700	0.538	-0.020	-0.007	0.019
C2	-0.850	0.222	0.086	0.070	0.055	-0.061
C3	-0.028	1.030	-0.599	-0.022	-0.011	0.024
C4	1.272	0.653	-1.174	0.009	0.000	-0.004
C5	1.863	1.451	-2.251	-0.007	0.009	-0.019
O6	2.358	1.568	-0.920	-0.002	0.003	0.009
C7	-0.533	-1.196	0.425	0.085	-0.148	-0.096
C8	0.789	-1.599	1.014	1.387	-3.648	-1.092
C9	-0.439	-1.591	1.877	0.072	-0.190	0.007
H10	-2.985	0.084	0.096	0.006	0.008	0.006
H11	-2.299	0.610	1.620	-0.002	0.006	-0.010
H12	-2.373	1.736	0.253	0.009	-0.024	0.005
H13	-0.328	2.058	-0.771	-0.002	-0.009	-0.002
H14	1.559	-0.388	-1.111	-0.002	-0.012	0.005
H15	2.539	0.980	-2.954	0.000	-0.001	0.003
H16	1.326	2.318	-2.616	0.006	-0.007	0.007
H17	-1.011	-1.930	-0.212	-0.026	0.000	0.006
H18	1.513	-0.816	1.188	0.175	-0.220	-0.073
H19	1.331	-2.838	0.639	-1.757	4.180	1.253
H20	-0.865	-2.535	2.177	-0.022	0.026	-0.004
H21	-0.518	-0.799	2.608	0.046	-0.005	0.017

## CC(=O)CNC(=S)N[S@](C)=O

atom	x (Å)	y (Å)	z (Å)	Fx (eV/Å)	Fy (eV/Å)	Fz (eV/Å)
C1	3.810	0.563	-1.155	1.986	-2.599	-1.414
C2	2.419	0.058	-0.909	0.108	-0.263	-0.137
O3	2.022	-1.011	-1.318	-0.046	0.057	0.043
C4	1.507	0.976	-0.123	0.032	0.026	0.003
N5	0.216	0.363	0.000	0.012	0.006	-0.008
C6	-0.812	0.963	0.608	-0.015	-0.010	0.010
S7	-0.755	2.487	1.251	-0.007	0.007	-0.002
N8	-1.996	0.229	0.644	0.045	0.001	-0.019
S9	-1.979	-1.468	0.689	-0.007	0.024	-0.012
C10	-3.712	-1.608	0.267	-0.027	-0.012	-0.004
O11	-1.858	-1.953	2.064	0.005	-0.015	0.020
H12	4.538	-0.384	-1.673	-2.301	2.989	1.629
H13	3.768	1.408	-1.843	0.100	-0.107	-0.086
H14	4.257	0.920	-0.228	0.113	-0.113	-0.033
H15	1.437	1.944	-0.626	-0.008	0.013	0.001
H16	1.945	1.175	0.859	-0.004	0.000	0.001
H17	0.127	-0.551	-0.423	0.006	-0.015	-0.007
H18	-2.687	0.679	1.233	-0.012	0.005	0.016
H19	-3.886	-1.193	-0.722	0.008	-0.002	0.006
H20	-4.292	-1.084	1.027	0.005	-0.001	-0.007
H21	-3.949	-2.668	0.294	0.004	0.009	-0.001

## [SiH3]C=C=CCc1ccccc1

atom	x (Å)	y (Å)	z (Å)	Fx (eV/Å)	Fy (eV/Å)	Fz (eV/Å)
Si1	3.879	0.371	-0.868	0.006	0.019	-0.002
C2	3.269	-1.177	-0.048	0.010	-0.013	0.009
C3	1.988	-1.452	-0.010	-0.023	-0.008	0.002
C4	0.698	-1.668	0.014	0.014	-0.007	-0.015
C5	-0.213	-1.169	1.107	0.025	-0.054	0.028
C6	-1.236	-0.193	0.582	0.420	0.056	0.018
C7	-2.592	-0.507	0.574	-0.051	0.080	-0.035
C8	-3.529	0.397	0.081	-0.027	-0.017	-0.005
C9	-3.117	1.628	-0.412	-0.037	-0.087	0.033
C10	-1.763	1.950	-0.411	0.390	0.186	-0.042
C11	-0.831	1.045	0.079	3.844	0.952	-0.050
H12	4.678	1.173	0.080	-0.003	-0.002	-0.004
H13	4.739	0.049	-2.025	0.001	-0.005	0.003
H14	2.714	1.153	-1.320	0.005	0.001	0.001
H15	3.964	-1.876	0.410	-0.007	0.005	-0.007
H16	0.245	-2.216	-0.805	0.001	0.004	0.006
H17	0.391	-0.698	1.883	-0.019	0.017	-0.016
H18	-0.729	-2.015	1.565	-0.005	-0.007	0.000
H19	-2.919	-1.464	0.961	0.030	0.008	0.001
H20	-4.579	0.137	0.081	0.001	0.000	0.005
H21	-3.843	2.332	-0.794	0.036	0.000	0.002
H22	-1.434	2.906	-0.793	-0.024	-0.014	0.004
H23	0.540	1.368	0.063	-4.584	-1.114	0.062

## C=C(CO/C=C\Br)N(C)C

atom	x (Å)	y (Å)	z (Å)	Fx (eV/Å)	Fy (eV/Å)	Fz (eV/Å)
C1	-1.991	0.311	0.600	0.031	0.014	0.028
C2	-0.771	0.695	0.176	0.005	-0.013	-0.015
C3	-0.536	0.840	-1.302	0.003	0.032	-0.003
O4	0.311	-0.180	-1.844	0.004	-0.006	0.001
C5	-0.211	-1.423	-1.818	0.004	0.009	0.002
C6	0.529	-2.517	-1.979	0.001	0.011	0.004
Br7	2.392	-2.445	-2.191	-0.004	-0.001	0.000
N8	0.284	1.034	1.011	-0.115	-0.020	-0.082
C9	1.640	0.711	0.588	0.007	-0.008	0.049
C10	0.061	0.820	2.423	-2.855	-1.224	-1.753
H11	-2.780	0.168	-0.122	-0.010	-0.003	-0.012
H12	-2.236	0.167	1.640	-0.002	0.001	-0.016
H13	-1.497	0.826	-1.819	-0.004	-0.002	-0.003
H14	-0.028	1.775	-1.530	-0.007	-0.023	0.001
H15	-1.281	-1.509	-1.672	0.003	0.000	0.000
H16	0.095	-3.500	-2.002	-0.002	-0.014	-0.004
H17	2.333	1.227	1.249	0.004	-0.006	-0.009
H18	1.821	1.044	-0.428	0.001	0.010	-0.008
H19	1.844	-0.365	0.630	0.003	0.007	0.000
H20	-0.089	-0.241	2.667	-0.063	0.004	-0.044
H21	0.856	1.154	2.929	3.031	1.273	1.902
H22	-0.815	1.376	2.751	-0.037	-0.039	-0.040

## O=C(O)[C@H]1CC[C@@H](Cl)C1

atom	x (Å)	y (Å)	z (Å)	Fx (eV/Å)	Fy (eV/Å)	Fz (eV/Å)
O1	-0.995	2.030	-1.445	-0.013	-0.093	-0.031
C2	-0.749	0.856	-1.531	0.112	-0.002	0.121
O3	-1.415	0.042	-2.378	3.374	-2.758	2.334
C4	0.347	0.121	-0.795	0.002	0.027	-0.028
C5	0.920	0.951	0.373	0.041	0.002	0.009
C6	0.887	0.018	1.590	0.035	0.007	0.037
C7	-0.266	-0.927	1.299	-0.014	-0.021	0.007
Cl8	-1.832	-0.085	1.581	0.001	-0.002	-0.002
C9	-0.109	-1.223	-0.182	0.008	-0.016	-0.001
H10	-2.015	0.552	-2.788	-3.476	2.829	-2.415
H11	1.104	-0.073	-1.556	-0.005	-0.003	-0.002
H12	0.287	1.819	0.535	-0.010	0.012	-0.001
H13	1.925	1.312	0.163	-0.024	-0.011	0.004
H14	1.798	-0.583	1.640	-0.017	0.008	-0.002
H15	0.775	0.544	2.535	-0.005	-0.004	-0.025
H16	-0.289	-1.813	1.926	-0.002	0.016	-0.010
H17	0.688	-1.961	-0.291	-0.008	0.005	0.001
H18	-1.008	-1.625	-0.640	0.002	0.005	0.004

## CC#C[C@H]1C[C@H]1/C=C/NC(C)=O

atom	x (Å)	y (Å)	z (Å)	Fx (eV/Å)	Fy (eV/Å)	Fz (eV/Å)
C1	-3.937	-1.534	-1.074	-0.832	-1.586	1.489
C2	-3.284	-0.463	-0.327	-0.045	-0.088	0.022
C3	-2.758	0.431	0.292	-0.011	-0.019	-0.005
C4	-2.128	1.489	1.035	0.017	0.015	-0.001
C5	-1.504	1.188	2.375	-0.006	-0.008	0.001
C6	-0.613	1.503	1.207	-0.005	-0.024	-0.016
C7	0.207	0.448	0.591	-0.041	0.025	0.021
C8	1.440	0.673	0.133	0.045	0.029	-0.013
N9	2.234	-0.307	-0.465	-0.011	-0.029	-0.006
C10	3.510	-0.061	-0.898	-0.010	0.028	0.023
C11	4.226	-1.250	-1.485	0.012	-0.046	-0.004
O12	4.033	1.031	-0.794	-0.001	-0.005	-0.007
H13	-3.242	-2.010	-1.763	-0.022	-0.073	0.065
H14	-4.770	-1.142	-1.654	-0.029	-0.067	0.070
H15	-4.364	-2.372	-0.333	0.936	1.825	-1.636
H16	-2.589	2.461	0.928	0.003	-0.002	0.002
H17	-1.542	0.159	2.701	0.000	0.006	0.001
H18	-1.607	1.928	3.154	0.004	-0.005	-0.002
H19	-0.169	2.488	1.200	0.007	0.009	0.002
H20	-0.236	-0.539	0.509	-0.002	-0.010	-0.001
H21	1.924	1.637	0.186	-0.012	-0.021	-0.001
H22	1.855	-1.229	-0.583	0.005	0.015	0.004
H23	3.550	-2.048	-1.786	0.011	0.018	0.007
H24	4.804	-0.917	-2.342	0.000	-0.001	-0.001
H25	4.920	-1.640	-0.741	-0.013	0.014	-0.014